Reaction thermochemistry (calculated, isolated molecules, 298.15 K, from a machine-learned potential, ±0.7 kcal/mol)

reaction: type; ΔH (kcal/mol)
- CC(=O)CNS(=O)(=O)c1cccc(C(C)(O)O)c1 ⇌ CC(=O)CNS(=O)(=O)c1cccc(C(C)=O)c1 + O (water): reverse of the hydration of the carbonyl group; 3.0
- COC(Cl)c1cccc(OP(=O)(O)O)c1 + Cl (hydrogen chloride) ⇌ COCc1cccc(OP(=O)(O)O)c1 + ClCl (chlorine): reverse of the chlorination of a saturated carbon; 33.3
- CC=CCC1CC1 + FC(F)F (fluoroform) ⇌ FC(F)(F)C=CCC1CC1 + C (methane): reverse of the exchange of groups with methane; -7.2
- CC#Cc1cc(Cl)c(C#N)s1 + Cl (hydrogen chloride) ⇌ CC#Cc1ccc(C#N)s1 + ClCl (chlorine): reverse of the chlorination of the aromatic ring; 26.2
- [N-]=[N+]=NC(=O)c1ccccc1Cl + Cl (hydrogen chloride) ⇌ [N-]=[N+]=NC(=O)c1ccccc1 (azidocarbonylbenzene) + ClCl (chlorine): reverse of the chlorination of the aromatic ring; 23.7
- FC(F)(F)c1cocc1CCBr ⇌ C=Cc1cocc1C(F)(F)F + Br (hydrogen bromide): reverse of the addition of hydrogen bromide to the C=C bond; 15.9
- CS(=O)(=O)CC(Cl)=CCOC(F)(F)F ⇌ CS(=O)(=O)C=C=CCOC(F)(F)F + Cl (hydrogen chloride): reverse of the addition of hydrogen chloride to the C=C bond; 28.5
- O=[N+]([O-])c1scc(F)c1S + O (water) ⇌ Fc1cscc1S + O[N+](=O)[O-] (nitric acid): reverse of the nitration of the aromatic ring with nitric acid; 26.6
- Cc1ccc([N+](=O)[O-])c(S(=O)(=O)NCO)c1 + O (water) ⇌ Cc1cccc(S(=O)(=O)NCO)c1 + O[N+](=O)[O-] (nitric acid): reverse of the nitration of the aromatic ring with nitric acid; 23.1
- CB(C)CP(C)CCl + Cl (hydrogen chloride) ⇌ CB(C)CP(C)C + ClCl (chlorine): reverse of the chlorination of a saturated carbon; 27.6
- CS(=O)(=O)c1nc2cc([N+](=O)[O-])c(Cl)cc2[nH]1 + O (water) ⇌ CS(=O)(=O)c1nc2ccc(Cl)cc2[nH]1 + O[N+](=O)[O-] (nitric acid): reverse of the nitration of the aromatic ring with nitric acid; 22.1
- C=CCC=COCC1(O)CC=CCC1 ⇌ C=CCC=COCC(=C)O + C=CC=C (1,3-butadiene): reverse of the Diels-Alder reaction with 1,3-butadiene; 38.6